## Calculated electron affinities of radicals (gas phase, 298.15 K, ±0.5 kcal/mol)

| radical | anion | electron affinity (kcal/mol) |
| --- | --- | --- |
| CCC([NH])[Si](C)(C)C | CCC([NH-])[Si](C)(C)C | 19.6 |